**Bonds broken and formed, computed (gas phase, 298.15 K, bond dissociation enthalpies in kJ/mol, ±2 kJ/mol)**

CC(CCF)C(F)(F)F + ammonia (N) → CC(N)C(F)(F)F + CCF: ΔH 27.8 kJ/mol
  broken: C-C in CC(CCF)C(F)(F)F 379.3, N-H in ammonia (N) 448.6
  formed: C-N in CC(N)C(F)(F)F 369.5, C-H in CCF 430.6